Effects of one substituent (calculated, gas phase, 298.15 K, ±0.5 kcal/mol)

**Bond dissociation enthalpy**

substituent	molecule	product	bond dissociation enthalpy (kcal/mol)
H	CSSCC(F)F	[CH2]SSCC(F)F + [H]	95.6
benzyl	FC(F)CSSCCc1ccccc1	FC(F)CSS[CH]Cc1ccccc1 + [H]	94.4
methylthio	CSCSSCC(F)F	CS[CH]SSCC(F)F + [H]	90.0
ethyl	CCCSSCC(F)F	CC[CH]SSCC(F)F + [H]	94.4
difluoromethyl	FC(F)CSSCC(F)F	FC(F)[CH]SSCC(F)F + [H]	96.2
propargyl	C#CCCSSCC(F)F	C#CC[CH]SSCC(F)F + [H]	94.7
allyl	C=CCCSSCC(F)F	C=CC[CH]SSCC(F)F + [H]	94.6

**Deprotonation enthalpy**

substituent	molecule	product	deprotonation enthalpy (kcal/mol)
methyl	CCC(=O)Cc1ccco1	CCC(=O)[CH-]c1ccco1	353.1
dimethylphosphino	CP(C)CC(=O)Cc1ccco1	CP(C)CC(=O)[CH-]c1ccco1	347.3
4-pyridyl	O=C(Cc1ccncc1)Cc1ccco1	O=C([CH-]c1ccco1)Cc1ccncc1	345.0
hydroxymethyl	O=C(CCO)Cc1ccco1	O=C([CH-]c1ccco1)CCO	343.7
trifluoromethyl	O=C(Cc1ccco1)CC(F)(F)F	O=C([CH-]c1ccco1)CC(F)(F)F	340.0
phenoxy	O=C(COc1ccccc1)Cc1ccco1	O=C([CH-]c1ccco1)COc1ccccc1	347.8
H	2-(2-oxopropyl)furan, CC(=O)Cc1ccco1	CC(=O)[CH-]c1ccco1	353.8

**Proton affinity**

substituent	molecule	product	proton affinity (kcal/mol)
trifluoromethoxy	CC(=O)NNC(=O)NOC(F)(F)F	CC(=O)NNC(=[OH+])NOC(F)(F)F	206.9
H	CC(=O)NNC(N)=O	CC(=O)NNC(N)=[OH+]	214.6
cyclobutyl	CC(=O)NNC(=O)NC1CCC1	CC(=O)NNC(=[OH+])NC1CCC1	219.6
trimethylsilyl	CC(=O)NNC(=O)N[Si](C)(C)C	CC(=O)NNC(=[OH+])N[Si](C)(C)C	220.8
amino	CC(=O)NNC(=O)NN	CC(=O)NNC(=[OH+])NN	218.9
trifluoromethyl	CC(=O)NNC(=O)NC(F)(F)F	CC(=O)NNC(=[OH+])NC(F)(F)F	207.4